# Reaction enthalpies from bond strengths, calculated (gas phase, 298.15 K, bond dissociation enthalpies in kJ/mol, ±1.9 kJ/mol)

O=[N+]([O-])C1C=CC=C1 + [H][H] -> O=[NH+][O-] + C1=CCC=C1
Broken: N-C in O=[N+]([O-])C1C=CC=C1 161.5, H-H in [H][H] 435.4
Formed: N-H in O=[NH+][O-] 294.5, C-H in C1=CCC=C1 346.1
ΔH = 596.9 - 640.6 = -43.7 kJ/mol

CC(O)=CC(C)(C)C + [H][H] -> CC(C)C + C=C(C)O
Broken: C-C in CC(O)=CC(C)(C)C 404.2, H-H in [H][H] 435.4
Formed: C-H in CC(C)C 404.9, C-H in C=C(C)O 475.0
ΔH = 839.6 - 879.9 = -40.3 kJ/mol